Computed bond lengths and angles of O=CN(C[N+](=O)[O-])C[N+](=O)[O-] (isolated molecules, atoms numbered as in the SMILES, hydrogens last)

{"bond": "O1=C2", "length_angstrom": 1.202}
{"bond": "C2-N3", "length_angstrom": 1.382}
{"bond": "N3-C4", "length_angstrom": 1.416}
{"bond": "C4-N5", "length_angstrom": 1.520}
{"bond": "N5=O6", "length_angstrom": 1.215}
{"bond": "N5-O7", "length_angstrom": 1.218}
{"bond": "N3-C8", "length_angstrom": 1.411}
{"bond": "C8-N9", "length_angstrom": 1.524}
{"bond": "N9=O10", "length_angstrom": 1.216}
{"bond": "N9-O11", "length_angstrom": 1.217}

{"angle": "O1-C2-N3", "value_degrees": 123.7}
{"angle": "C2-N3-C4", "value_degrees": 118.6}
{"angle": "C2-N3-C8", "value_degrees": 120.6}
{"angle": "C4-N3-C8", "value_degrees": 120.7}
{"angle": "N3-C4-N5", "value_degrees": 112.0}
{"angle": "C4-N5-O6", "value_degrees": 115.1}
{"angle": "C4-N5-O7", "value_degrees": 118.4}
{"angle": "O6-N5-O7", "value_degrees": 126.5}
{"angle": "N3-C8-N9", "value_degrees": 112.6}
{"angle": "C8-N9-O10", "value_degrees": 118.4}
{"angle": "C8-N9-O11", "value_degrees": 114.9}
{"angle": "O10-N9-O11", "value_degrees": 126.7}